## Enthalpies of isomers (computed, isolated molecules, 298.15 K)

### C10H10N8O5S (±0.04 eV)

| isomer | enthalpy above the lowest of these (eV) |
| --- | --- |
| COc1nc[nH]c1[C@H](C)O[C@H](Sc1nnon1)C(=O)c1nnon1 | 1.583 |
| CCO[C@H](c1nnco1)c1nnc(S(=O)(=O)Nc2ccnnn2)o1 | 0.000 |

### C7H11FS (±0.018 eV)

| isomer | enthalpy above the lowest of these (eV) |
| --- | --- |
| FC[C@H]1C=CCC[C@@H]1S | 0.031 |
| FC[C@H]1CCC=C[C@H]1S | 0.000 |

### C8H7NO3 (±0.02 eV)

| isomer | enthalpy above the lowest of these (eV) |
| --- | --- |
| O=[N+]([O-])[C@H]1O[C@@H]1c1ccccc1 | 4.424 |
| O=C(Cc1ccccc1)[N+](=O)[O-] | 3.430 |
| O=C(C[N+](=O)[O-])c1ccccc1 | 3.386 |
| CC#Cc1cc(CC(=O)O)on1 | 3.030 |
| OCc1cc(-c2ccco2)on1 | 2.804 |
| O=C[C@H]1NC(=O)[C@H]1c1ccco1 | 1.936 |
| C#C[C@H]1C(=O)NC(=O)[C@@H]1C(C)=O | 1.450 |
| COC(=O)C(=O)c1ccncc1 | 1.068 |
| CC(=O)Oc1cnccc1C=O | 0.859 |
| CC(=O)Oc1cc(C=O)ccn1 | 0.643 |
| CC(=O)c1ccc(C(=O)O)nc1 | 0.018 |
| CC(=O)c1ccc(C(=O)O)cn1 | 0.000 |